**Reaction thermochemistry, computed (gas phase, 298.15 K, ±0.03 eV)**

| reaction | reaction enthalpy (eV) | ΔG (eV) | log10 K |
| --- | --- | --- | --- |
| CN(C)CC(=O)N=[N+]=[N-] + ClCl (chlorine) → CN(CCl)CC(=O)N=[N+]=[N-] + Cl (hydrogen chloride) | -1.403 | -1.373 | 23.2 |
| CSCC(=O)N=[N+]=[N-] + C (methane) → CC(=O)N=[N+]=[N-] + CSC (dimethyl sulfide) | 0.081 | -0.016 | 0.3 |
| C[Si](C)(C)CC(=O)N=[N+]=[N-] + C (methane) → CC[Si](C)(C)C + [N-]=[N+]=NC=O | 0.649 | 0.538 | -9.1 |
| Cc1ccc(CC(=O)N=[N+]=[N-])cc1 + O[N+](=O)[O-] (nitric acid) → Cc1ccc(CC(=O)N=[N+]=[N-])cc1[N+](=O)[O-] + O (water) | -1.224 | -1.117 | 18.9 |
| N#CCC(=O)N=[N+]=[N-] → N#CCN=C=O + N#N (nitrogen) | -2.268 | -2.749 | 46.5 |
| N#CCCC(=O)N=[N+]=[N-] → N#CCCN=C=O + N#N (nitrogen) | -2.292 | -2.752 | 46.5 |